A relaxed molecule, calculated positions (Å). Atoms in no particular order

atom x y z
H1 1.495 -1.270 0.618
H2 -0.505 -2.577 1.388
C3 1.186 -0.426 1.235
C4 -0.320 -0.409 1.352
H5 -2.475 -0.792 -2.261
H6 1.370 2.556 -2.392
O7 -0.945 0.579 1.677
H8 1.404 3.265 -0.686
C9 1.375 1.077 -0.765
H10 -2.049 -1.677 1.526
H11 2.864 0.774 0.698
O12 0.002 -1.853 -1.308
O13 0.074 1.638 -0.978
C14 1.777 0.875 0.680
H15 -1.742 0.312 -1.062
H16 1.607 0.250 -1.428
C17 -1.064 -1.697 1.066
O18 -2.038 -3.183 -0.826
S19 -1.289 -1.972 -0.688
H20 -3.220 -0.637 -0.647
C21 -2.288 -0.618 -1.205
H22 0.508 1.974 1.605
O23 1.466 1.985 1.483
C24 1.232 2.414 -1.328
H25 1.574 -0.585 2.245

Bonds of each atom but hydrogen, with their lengths:
C3: H1 1.090, C4 1.511, C14 1.533, H25 1.094
C4: C3 1.511, O7 1.213, C17 1.515
O7: C4 1.213
C9: O13 1.433, C14 1.513, H16 1.085, C24 1.458
O12: S19 1.437
O13: C9 1.433, C24 1.437
C14: C3 1.533, C9 1.513, H11 1.092, O23 1.405
C17: H2 1.091, C4 1.515, H10 1.087, S19 1.790
O18: S19 1.431
S19: O12 1.437, C17 1.790, O18 1.431, C21 1.760
C21: H5 1.086, H15 1.088, S19 1.760, H20 1.086
O23: C14 1.405, H22 0.966
C24: H6 1.082, H8 1.080, C9 1.458, O13 1.437

Double bonds: C4=O7, O12=S19, O18=S19

C14 [C@H]: H11, O23, C9 anticlockwise seen from C3

SMILES: CS(=O)(=O)CC(=O)C[C@H](O)[C@@H]1CO1

Atoms in the order of the SMILES: C21, S19, O12, O18, C17, C4, O7, C3, C14, O23, C9, C24, O13